Enthalpies of isomers (computed, gas phase, 298.15 K)

**C10H9F3O (±0.01 eV)**

isomer                     relative enthalpy (eV)
O/C=C\Cc1ccc(C(F)(F)F)cc1  0.005
O/C=C/Cc1ccc(C(F)(F)F)cc1  0.000

**C10H10S (±0.02 eV)**

isomer                                  relative enthalpy (eV)
S[C@@H]1[C@@H]2[C@@H](c3ccccc3)[C@H]12  0.975
CC#C/C=C(\C)c1cccs1                     0.669
SCC#CCc1ccccc1                          0.503
C#Cc1cccc(CCS)c1                        0.320
C=C/C=C/C(=C)c1cccs1                    0.314
S[C@@H]1C=C(c2ccccc2)C1                 0.000

**C4H10N2O2 (±0.016 eV)**

isomer             relative enthalpy (eV)
ON1CCN(O)CC1       3.823
NN1CCO[C@@H](O)C1  1.997
NCCOCC(N)=O        0.614
CC(=O)NCOCN        0.476
CNC(=O)OCCN        0.269
COC(=O)NCCN        0.251
CCOC(=O)NCN        0.033
CCNC(=O)OCN        0.000

**C10H12N6O4S (±0.04 eV)**

isomer                                                     relative enthalpy (eV)
C[C@@]1(C#N)[C@H](NS(=O)(=O)c2cnnnc2)CC[C@H]1[N+](=O)[O-]  5.198
C=C[C@@H]([C@@H](/N=C/c1nn[nH]n1)Oc1ccoc1)S(N)(=O)=O       3.623
O=S(=O)(Nc1nnn[nH]1)c1cc(/C=N\O)ccc1CCO                    3.048
CC(=O)N(N)c1cnc(S(=O)(=O)[C@@H](C)C#N)nc1C(N)=O            0.978
CS(=O)(=O)[C@@H](c1ncn[nH]1)[C@H](O)C(=O)Nc1cnccn1         0.000

**C18H31NO2 (±0.013 eV)**

isomer                                         relative enthalpy (eV)
O=C(O[C@@H]1C[C@H]2CCCC[C@H]2CN1)C1CCCCCCC1    0.187
O=C(O[C@@H]1C[C@@H]2CCCC[C@H]2CN1)C1CCCCCCC1   0.128
O=C(O[C@@H]1C[C@@H]2CCCC[C@@H]2CN1)C1CCCCCCC1  0.061
O=C(O[C@@H]1C[C@H]2CCCC[C@@H]2CN1)C1CCCCCCC1   0.000

**C16H24N3O2PS (±0.04 eV)**

isomer                                                         relative enthalpy (eV)
C#C[C@@H]1CC[C@H](SC)[C@@H](P(C)C)[C@@H](Oc2n[nH]cc2/C=N\O)C1  5.189
CP(C)CC(=O)n1cc(OCc2cnsc2)cc1C(C)(C)CN                         1.969
CP(C)[C@@H]1CSCC[C@H]1CN(C(=O)O)c1ncnc2c1CCC2                  0.000

**C8H13N (±0.008 eV)**

isomer            relative enthalpy (eV)
NC/C=C\C=C/C1CC1  0.119
NC/C=C/C=C\C1CC1  0.067
NC/C=C\C=C\C1CC1  0.067
NC/C=C/C=C/C1CC1  0.000

**C7H5ClF3N (±0.02 eV)**

isomer                 relative enthalpy (eV)
FC(F)(F)c1ncccc1CCl    0.095
FC(F)(F)c1cc(CCl)ccn1  0.000